Enthalpies of isomers (calculated, gas phase, 298.15 K)

C6H14N2O3S (±0.5 kcal/mol):

isomer: relative enthalpy (kcal/mol)
- CN[C@@]1(S(C)(=O)=O)C[C@H](NO)C1: 83.5
- CC[C@H](N)C(=O)NCS(C)(=O)=O: 13.9
- CCCNC(=O)[C@H](N)S(C)(=O)=O: 13.6
- CC(C)(C)NC(=O)NS(C)(=O)=O: 0.0

C12H9NO3 (±0.3 kcal/mol):

- C#C/C=C/[C@H](C=O)c1ccc([N+](=O)[O-])cc1: 1.2
- C#C/C=C\[C@H](C=O)c1ccc([N+](=O)[O-])cc1: 0.0

C10H16O (±0.2 kcal/mol):

- CC#C[C@@H]1CC[C@H](CO)CC1: 0.2
- CC#C[C@@H]1CC[C@@H](CO)CC1: 0.0

C7H16N2O (±0.2 kcal/mol):

- C/N=C(/CCO)CN(C)C: 0.9
- C/N=C(\CCO)CN(C)C: 0.0

C6H10O2S2 (±0.2 kcal/mol):

- C=C(S)CO/C=C\[S@](C)=O: 1.4
- C=C(S)CO/C=C/[S@](C)=O: 0.0

C12H12ClF (±0.2 kcal/mol):

- FC/C=C\[C@H]1C[C@H]1c1ccc(Cl)cc1: 2.4
- FC/C=C\[C@H]1C[C@@H]1c1ccc(Cl)cc1: 2.1
- FC/C=C/[C@H]1C[C@H]1c1ccc(Cl)cc1: 0.7
- FC/C=C/[C@H]1C[C@@H]1c1ccc(Cl)cc1: 0.0

C7H11NOSi (±0.2 kcal/mol):

- C=C[C@H](C#N)OC/C=C\[SiH3]: 1.2
- C=C[C@H](C#N)OC/C=C/[SiH3]: 0.0

C12H22O (±0.2 kcal/mol):

- CO[C@H]1CC[C@H]2CCCCC[C@H]2C1: 2.8
- CO[C@H]1CC[C@@H]2CCCCC[C@@H]2C1: 0.7
- CO[C@H]1CC[C@@H]2CCCCC[C@H]2C1: 0.1
- CO[C@H]1CC[C@H]2CCCCC[C@@H]2C1: 0.0